Heats of reaction, calculated (gas phase, 298.15 K, ±1.8 to 4 kJ/mol)

| reaction | type | reaction enthalpy (kJ/mol) | Gibbs energy of reaction (kJ/mol) |
| --- | --- | --- | --- |
| NC1CCCC1OS(=O)(=O)O + chlorine (ClCl) ⇌ NC1C(Cl)CCC1OS(=O)(=O)O + hydrogen chloride (Cl) | chlorination of a saturated carbon | -121 | -116 |
| NC1CCCC1OS(=O)(=O)O + water (O) ⇌ NC1CCCC1O + O=S(=O)(O)O | hydrolysis of the sulfonate or sulfate | 47 | 37 |
| BrCC(Br)C1CC1 + hydrogen ([H][H]) ⇌ CCCC(Br)CBr | opening of the three-membered ring with hydrogen | -152 | -120 |
| BrCC(Br)C1CC1 + methane (C) ⇌ BrCC1CC1 + bromoethane (CCBr) | exchange of groups with methane | 19 | 10 |
| CPCCO + methane (C) ⇌ CCPC + methanol (CO) | exchange of groups with methane | 25 | 16 |
| CPCCO + chlorine (ClCl) ⇌ OCCPCCl + hydrogen chloride (Cl) | chlorination of a saturated carbon | -115 | -111 |
| CC(C)C1CCC(=O)C(CO)C1 + methanol (CO) ⇌ COC1(O)CCC(C(C)C)CC1CO | addition of methanol to the carbonyl group | -23 | 36 |
| CC(C)C1CCC(=O)C(CO)C1 + hydrogen ([H][H]) ⇌ CC(C)C1CCC(O)C(CO)C1 | hydrogenation of the C=O bond | -60 | -22 |
| CC(S)CC[N+](=O)[O-] + chlorine (ClCl) ⇌ O=[N+]([O-])CCC(S)CCl + hydrogen chloride (Cl) | chlorination of a saturated carbon | -116 | -113 |
| CC(S)CC[N+](=O)[O-] + methane (C) ⇌ ethane (CC) + O=[N+]([O-])CCCS | exchange of groups with methane | 20 | 15 |
| C=Cc1cncc(C(F)(F)F)c1 + hydrogen bromide (Br) ⇌ FC(F)(F)c1cncc(CCBr)c1 | addition of hydrogen bromide to the C=C bond | -62 | -14 |
| C=Cc1cncc(C(F)(F)F)c1 + hydrogen chloride (Cl) ⇌ CC(Cl)c1cncc(C(F)(F)F)c1 | addition of hydrogen chloride to the C=C bond | -57 | -11 |
| CSC1C=CCCC1c1ccc([N+](=O)[O-])cc1 + chlorine (ClCl) ⇌ CSC1(Cl)C=CCCC1c1ccc([N+](=O)[O-])cc1 + hydrogen chloride (Cl) | chlorination of a saturated carbon | -118 | -115 |
| CSC1C=CCCC1c1ccc([N+](=O)[O-])cc1 + hydrogen chloride (Cl) ⇌ CSC1C(Cl)CCCC1c1ccc([N+](=O)[O-])cc1 | addition of hydrogen chloride to the C=C bond | -60 | -15 |
| FCN=C=S + chlorine (ClCl) ⇌ FC(Cl)N=C=S + hydrogen chloride (Cl) | chlorination of a saturated carbon | -117 | -113 |